# Computed conformers (isolated molecules, atoms numbered as in the SMILES, hydrogens last, ±0.4 kJ/mol)

## CC(=O)CNCC(F)(F)F

{"conformer": "1", "shape": "C1-C2-C4-N5 -172°; C2-C4-N5-C6 71°; C4-N5-C6-C7 93°; N5-C6-C7-F8 -60°", "energy_above_the_lowest_kj_per_mol": 0.00}
{"conformer": "2", "shape": "C1-C2-C4-N5 -167°; C2-C4-N5-C6 100°; C4-N5-C6-C7 -67°; N5-C6-C7-F8 61°", "energy_above_the_lowest_kj_per_mol": 0.89}
{"conformer": "3", "shape": "C1-C2-C4-N5 173°; C2-C4-N5-C6 -70°; C4-N5-C6-C7 -169°; N5-C6-C7-F8 -176°", "energy_above_the_lowest_kj_per_mol": 0.93}
{"conformer": "4", "shape": "C1-C2-C4-N5 -165°; C2-C4-N5-C6 -165°; C4-N5-C6-C7 71°; N5-C6-C7-F8 172°", "energy_above_the_lowest_kj_per_mol": 1.20}
{"conformer": "5", "shape": "C1-C2-C4-N5 163°; C2-C4-N5-C6 156°; C4-N5-C6-C7 175°; N5-C6-C7-F8 175°", "energy_above_the_lowest_kj_per_mol": 3.75}

## CC(=O)CNCOC(C)=O

{"conformer": "1", "shape": "C1-C2-C4-N5 -165°; C2-C4-N5-C6 -159°; C4-N5-C6-O7 62°; N5-C6-O7-C8 179°; C6-O7-C8-C9 179°", "energy_above_the_lowest_kj_per_mol": 0.00}
{"conformer": "2", "shape": "C1-C2-C4-N5 -35°; C2-C4-N5-C6 -76°; C4-N5-C6-O7 -59°; N5-C6-O7-C8 -71°; C6-O7-C8-C9 -180°", "energy_above_the_lowest_kj_per_mol": 0.72}
{"conformer": "3", "shape": "C1-C2-C4-N5 175°; C2-C4-N5-C6 72°; C4-N5-C6-O7 58°; N5-C6-O7-C8 71°; C6-O7-C8-C9 -180°", "energy_above_the_lowest_kj_per_mol": 1.38}
{"conformer": "4", "shape": "C1-C2-C4-N5 -163°; C2-C4-N5-C6 95°; C4-N5-C6-O7 -56°; N5-C6-O7-C8 -179°; C6-O7-C8-C9 -179°", "energy_above_the_lowest_kj_per_mol": 1.52}
{"conformer": "5", "shape": "C1-C2-C4-N5 -166°; C2-C4-N5-C6 64°; C4-N5-C6-O7 69°; N5-C6-O7-C8 -92°; C6-O7-C8-C9 -177°", "energy_above_the_lowest_kj_per_mol": 2.54}

## CC(=O)NCNCCl

{"conformer": "1", "shape": "C1-C2-N4-C5 -168°; C2-N4-C5-N6 63°; N4-C5-N6-C7 76°; C5-N6-C7-Cl8 -66°", "energy_above_the_lowest_kj_per_mol": 0.00}
{"conformer": "2", "shape": "C1-C2-N4-C5 -174°; C2-N4-C5-N6 67°; N4-C5-N6-C7 165°; C5-N6-C7-Cl8 60°", "energy_above_the_lowest_kj_per_mol": 9.69}
{"conformer": "3", "shape": "C1-C2-N4-C5 180°; C2-N4-C5-N6 -94°; N4-C5-N6-C7 86°; C5-N6-C7-Cl8 69°", "energy_above_the_lowest_kj_per_mol": 12.45}
{"conformer": "4", "shape": "C1-C2-N4-C5 177°; C2-N4-C5-N6 66°; N4-C5-N6-C7 58°; C5-N6-C7-Cl8 76°", "energy_above_the_lowest_kj_per_mol": 16.94}
{"conformer": "5", "shape": "C1-C2-N4-C5 11°; C2-N4-C5-N6 96°; N4-C5-N6-C7 178°; C5-N6-C7-Cl8 62°", "energy_above_the_lowest_kj_per_mol": 19.86}